# Calculated bond dissociation enthalpies (gas phase, 298.15 K, from a machine-learned potential, ±0.5 kcal/mol)

## Clc1ccc(C2=CCCC2)cc1

bond,radicals formed,bond dissociation enthalpy (kcal/mol)
C-C,Clc1cc[c]cc1 + [C]1=CCCC1,121.6
C-H,Clc1[c]cc(C2=CCCC2)cc1 + [H],114.2
C-H,Clc1ccc(C2=[C]CCC2)cc1 + [H],113.4
C-H,Clc1c[c]c(C2=CCCC2)cc1 + [H],112.4
C-Cl,[Cl] + [c]1ccc(C2=CCCC2)cc1,97.3
C-H,Clc1ccc(C2=CC[CH]C2)cc1 + [H],96.9
C-H,Clc1ccc(C2=CCC[CH]2)cc1 + [H],85.6
C-H,Clc1ccc(C2=C[CH]CC2)cc1 + [H],79.4

## C=Cc1ccc2c(OC)c[nH]c2c1

bond,radicals formed,bond dissociation enthalpy (kcal/mol)
C-C,[CH]=C + COc1c[nH]c2c[c]ccc12,115.9
C-H,C=Cc1c[c]c2c(OC)c[nH]c2c1 + [H],114.0
C-H,C=Cc1ccc2c(OC)[c][nH]c2c1 + [H],113.5
C-H,C=Cc1[c]cc2c(OC)c[nH]c2c1 + [H],113.4
C-H,C=Cc1[c]c2[nH]cc(OC)c2cc1 + [H],113.3
C-H,[CH]=Cc1ccc2c(OC)c[nH]c2c1 + [H],110.8
C-O,C=Cc1ccc2[c]c[nH]c2c1 + C[O],104.3
C-H,C=[C]c1ccc2c(OC)c[nH]c2c1 + [H],102.4
C-H,[CH2]Oc1c[nH]c2cc(C=C)ccc12 + [H],97.7
N-H,C=Cc1ccc2c(c1)[N]C=C2OC + [H],83.2
C-O,C=Cc1ccc2c([O])c[nH]c2c1 + [CH3],53.7

## COC1CCC([Si](C)(C)C)C1

bond,radicals formed,bond dissociation enthalpy (kcal/mol)
C-H,[CH2][Si](C)(C)C1CCC(OC)C1 + [H],101.3
C-H,COC1[CH]CC([Si](C)(C)C)C1 + [H],97.7
C-H,COC1C[CH]C([Si](C)(C)C)C1 + [H],95.7
C-H,COC1[CH]C([Si](C)(C)C)CC1 + [H],95.3
C-H,[CH2]OC1CCC([Si](C)(C)C)C1 + [H],95.1
C-H,CO[C]1CCC([Si](C)(C)C)C1 + [H],94.6
C-Si,COC1CCC([Si](C)C)C1 + [CH3],92.8
C-H,COC1CC[C]([Si](C)(C)C)C1 + [H],92.6
C-Si,COC1C[CH]CC1 + C[Si](C)C,86.3
C-O,C[O] + C[Si](C)(C)C1C[CH]CC1,84.7
C-O,[CH3] + C[Si](C)(C)C1CCC([O])C1,82.9

## CSCC(C(C)=O)C(=O)NCN

bond,radicals formed,bond dissociation enthalpy (kcal/mol)
N-H,CSCC(C(C)=O)C(=O)[N]CN + [H],111.0
N-H,CSCC(C(C)=O)C(=O)NC[NH] + [H],101.5
C-N,CSCC([C]=O)C(C)=O + [NH]CN,99.1
C-H,[CH2]C(=O)C(CSC)C(=O)NCN + [H],96.0
C-N,CSCC(C(C)=O)C([NH])=O + [CH2]N,94.1
C-H,[CH2]SCC(C(C)=O)C(=O)NCN + [H],94.0
C-H,CS[CH]C(C(C)=O)C(=O)NCN + [H],91.8
C-H,CSCC(C(C)=O)C(=O)N[CH]N + [H],90.0
C-H,CSC[C](C(C)=O)C(=O)NCN + [H],87.1
C-C,CSCC([C]=O)C(=O)NCN + [CH3],86.6
C-N,[CH2]NC(=O)C(CSC)C(C)=O + [NH2],81.5
C-C,CSC[CH]C(C)=O + NCN[C]=O,77.3
C-C,CSC[CH]C(=O)NCN + C[C]=O,75.1
C-S,[CH3] + CC(=O)C(C[S])C(=O)NCN,73.7
C-S,C[S] + [CH2]C(C(C)=O)C(=O)NCN,72.8
C-C,[CH2]SC + CC(=O)[CH]C(=O)NCN,71.3

## CC(OB(O)c1ccccc1)c1cnc2ncnnc2c1

bond,radicals formed,bond dissociation enthalpy (kcal/mol)
B-O,CC(O[B]c1ccccc1)c1cnc2ncnnc2c1 + [OH],148.5
B-O,CC([O])c1cnc2ncnnc2c1 + O[B]c1ccccc1,139.1
C-B,CC(O[B]O)c1cnc2ncnnc2c1 + [c]1ccccc1,119.1
O-H,CC(OB([O])c1ccccc1)c1cnc2ncnnc2c1 + [H],115.6
C-H,CC(OB(O)c1ccccc1)c1[c]c2nncnc2nc1 + [H],114.6
C-H,CC(OB(O)c1c[c]ccc1)c1cnc2ncnnc2c1 + [H],112.6
C-H,CC(OB(O)c1cc[c]cc1)c1cnc2ncnnc2c1 + [H],112.6
C-H,CC(OB(O)c1[c]cccc1)c1cnc2ncnnc2c1 + [H],110.2
C-H,CC(OB(O)c1ccccc1)c1cnc2n[c]nnc2c1 + [H],110.1
C-H,CC(OB(O)c1ccccc1)c1[c]nc2ncnnc2c1 + [H],105.4
C-H,[CH2]C(OB(O)c1ccccc1)c1cnc2ncnnc2c1 + [H],103.6
C-C,C[CH]OB(O)c1ccccc1 + [c]1cnc2ncnnc2c1,102.1
C-H,C[C](OB(O)c1ccccc1)c1cnc2ncnnc2c1 + [H],83.9
C-O,C[CH]c1cnc2ncnnc2c1 + [O]B(O)c1ccccc1,79.9
C-C,[CH3] + OB(O[CH]c1cnc2ncnnc2c1)c1ccccc1,73.7